**Electron affinities of radicals, calculated (isolated molecules, 298.15 K, from a machine-learned potential, ±2 kJ/mol)**

radical,anion,electron affinity (kJ/mol)
COC([NH])c1nn[nH]n1,COC([NH-])c1nn[nH]n1,175.8
[CH2]S(=O)(=O)c1ccc(C(=O)OC)[nH]1,[CH2-]S(=O)(=O)c1ccc(C(=O)OC)[nH]1,252.9
COC(=O)C1=CC=C(S(C)(=O)=O)[N]1,COC(=O)c1ccc(S(C)(=O)=O)[n-]1,354.3
COC(N)C1=N[N]N=N1,COC(N)c1nn[n-]n1,407.9
COc1nncc2c(C(F)(F)F)nc(C([O])=O)nc12,COc1nncc2c(C(F)(F)F)nc(C(=O)[O-])nc12,409.4